Conformers (calculated, gas phase, atoms numbered as in the SMILES, hydrogens last, ±0.004 eV):

COC(CC(C)(C)C)(OC)c1ccc(C#N)cc1:

conformer: shape, energy above the lowest (eV)
1: C1-O2-C3-C4 -59°; O2-C3-C4-C5 -66°; C3-C4-C5-C6 169°; O2-C3-O9-C10 57°; O2-C3-C11-C12 13°, 0.000
2: C1-O2-C3-C4 -55°; O2-C3-C4-C5 -169°; C3-C4-C5-C6 74°; O2-C3-O9-C10 47°; O2-C3-C11-C12 44°, 0.077
3: C1-O2-C3-C4 -179°; O2-C3-C4-C5 3°; C3-C4-C5-C6 61°; O2-C3-O9-C10 -58°; O2-C3-C11-C12 -135°, 0.153

CN[C@H]1[C@H](C#Cc2c(C(F)F)ccc3cnnnc23)C[C@@H]1C(C)C:

1: C1-N2-C3-C4 66°; C7-C8-C9-F10 123°; C20-C21-C22-C23 65°, 0.000
2: C1-N2-C3-C4 79°; C7-C8-C9-F10 119°; C20-C21-C22-C23 -168°, 0.014
3: C1-N2-C3-C4 65°; C7-C8-C9-F10 -154°; C20-C21-C22-C23 -172°, 0.019
4: C1-N2-C3-C4 77°; C7-C8-C9-F10 154°; C20-C21-C22-C23 -51°, 0.092
5: C1-N2-C3-C4 78°; C7-C8-C9-F10 151°; C20-C21-C22-C23 65°, 0.093

CN[C@H]1[C@@H](C#Cc2c(C(F)F)ccc3cnnnc23)C[C@H]1C(C)C:

1: C1-N2-C3-C4 87°; C7-C8-C9-F10 111°; C20-C21-C22-C23 175°, 0.000
2: C1-N2-C3-C4 94°; C7-C8-C9-F10 122°; C20-C21-C22-C23 -62°, 0.018
3: C1-N2-C3-C4 156°; C7-C8-C9-F10 159°; C20-C21-C22-C23 -65°, 0.107
4: C1-N2-C3-C4 169°; C7-C8-C9-F10 90°; C20-C21-C22-C23 -174°, 0.115
5: C1-N2-C3-C4 70°; C7-C8-C9-F10 145°; C20-C21-C22-C23 -81°, 0.151

CCC=C=CCO:

1: C1-C2-C3-C4 -2°; C4-C5-C6-O7 -120°; C5-C6-O7-H17 57°, 0.000
2: C1-C2-C3-C4 1°; C4-C5-C6-O7 -119°; C5-C6-O7-H17 57°, 0.000
3: C1-C2-C3-C4 -117°; C4-C5-C6-O7 118°; C5-C6-O7-H17 -57°, 0.015
4: C1-C2-C3-C4 117°; C4-C5-C6-O7 -125°; C5-C6-O7-H17 -172°, 0.079
5: C1-C2-C3-C4 -117°; C4-C5-C6-O7 -124°; C5-C6-O7-H17 -171°, 0.080